Vibrations, calculated (gas phase, harmonic)

**CC(CF)CF, C4H8F2**

Vibrational wavenumbers, cm⁻¹: 86, 158, 205, 237, 256, 350, 487, 598, 837, 918, 960, 984, 1016, 1067, 1137, 1167, 1201, 1266, 1286, 1339, 1393, 1409, 1423, 1442, 1504, 1514, 1522, 1522, 3043, 3046, 3063, 3067, 3119, 3123, 3127, 3129
Zero-point energy: 311.0 kJ/mol
Entropy at 298.15 K (vibrations below 60 cm^-1 counted as 60): 342.3 J/(mol K)
Rotational constants (GHz): 4.282, 2.751, 2.010

**C[C@H](CF)CN(C)C, C6H14FN**

Vibrational wavenumbers, cm⁻¹: 48, 89, 117, 175, 228, 242, 261, 274, 349, 352, 395, 422, 481, 564, 851, 868, 926, 948, 976, 1061, 1068, 1077, 1116, 1135, 1148, 1179, 1202, 1237, 1280, 1309, 1314, 1341, 1372, 1414, 1418, 1429, 1444, 1472, 1495, 1495, 1500, 1507, 1510, 1514, 1518, 1524, 2914, 2936, 2942, 3034, 3038, 3044, 3059, 3076, 3087, 3106, 3124, 3131, 3132, 3136
Zero-point energy: 522.8 kJ/mol
Entropy at 298.15 K (vibrations below 60 cm^-1 counted as 60): 404.5 J/(mol K)
Rotational constants (GHz): 3.294, 1.070, 0.962

**C[C@H](CS)CBr, C4H9BrS**

Vibrational wavenumbers, cm⁻¹: 55, 149, 180, 221, 230, 277, 338, 412, 468, 633, 727, 786, 844, 874, 971, 980, 1061, 1077, 1156, 1194, 1244, 1275, 1296, 1358, 1374, 1416, 1467, 1479, 1505, 1509, 2700, 3016, 3038, 3068, 3104, 3115, 3119, 3124, 3172
Zero-point energy: 323.1 kJ/mol
Entropy at 298.15 K (vibrations below 60 cm^-1 counted as 60): 377.7 J/(mol K)
Rotational constants (GHz): 2.376, 1.097, 0.839

**C[C@H](CS)CC(=O)O, C5H10O2S**

Vibrational wavenumbers, cm⁻¹: 39, 70, 115, 164, 194, 222, 249, 326, 394, 403, 471, 533, 642, 668, 729, 794, 875, 895, 917, 957, 981, 1113, 1117, 1155, 1172, 1224, 1270, 1286, 1305, 1364, 1372, 1414, 1432, 1468, 1477, 1505, 1513, 1814, 2702, 3030, 3042, 3047, 3058, 3090, 3104, 3110, 3126, 3772
Zero-point energy: 387.1 kJ/mol
Entropy at 298.15 K (vibrations below 60 cm^-1 counted as 60): 406.9 J/(mol K)
Rotational constants (GHz): 2.684, 0.870, 0.748

**C[C@H](CS)CC(F)(F)F, C5H9F3S**

Vibrational wavenumbers, cm⁻¹: 42, 82, 150, 174, 198, 234, 249, 320, 323, 374, 436, 518, 546, 557, 673, 701, 774, 838, 868, 904, 983, 989, 1048, 1104, 1125, 1158, 1212, 1257, 1286, 1288, 1326, 1351, 1385, 1417, 1423, 1477, 1484, 1506, 1514, 2716, 3038, 3038, 3068, 3074, 3117, 3118, 3121, 3137
Zero-point energy: 363.2 kJ/mol
Entropy at 298.15 K (vibrations below 60 cm^-1 counted as 60): 411.6 J/(mol K)
Rotational constants (GHz): 1.994, 0.877, 0.736

**C[C@H](CS)CCc1ccccc1, C11H16S**

Vibrational wavenumbers, cm⁻¹: 21, 33, 56, 109, 150, 184, 193, 211, 256, 317, 350, 361, 411, 426, 465, 504, 584, 628, 710, 724, 747, 775, 777, 828, 860, 898, 929, 935, 952, 980, 987, 1004, 1017, 1026, 1051, 1080, 1115, 1125, 1164, 1172, 1198, 1199, 1217, 1232, 1284, 1289, 1327, 1348, 1356, 1367, 1383, 1403, 1413, 1474, 1485, 1489, 1499, 1505, 1513, 1533, 1632, 1654, 2700, 3014, 3024, 3029, 3041, 3048, 3074, 3091, 3098, 3104, 3117, 3167, 3168, 3185, 3194, 3207
Zero-point energy: 635.1 kJ/mol
Entropy at 298.15 K (vibrations below 60 cm^-1 counted as 60): 467.6 J/(mol K)
Rotational constants (GHz): 1.178, 0.476, 0.407